## Calculated conformers (gas phase, atoms numbered as in the SMILES, hydrogens last, from a machine-learned potential, ±0.1 kcal/mol)

### NC[C@@H](C(=O)O)c1ccccc1

| conformer | shape | energy above the lowest (kcal/mol) |
| --- | --- | --- |
| 1 | H13-N1-C2-C3 171°; N1-C2-C3-C4 -64°; C2-C3-C4-O5 -145°; C3-C4-O6-H18 -2°; C2-C3-C7-C8 78°; hydrogen bond O6-H···N1 1.77 Å | 0.00 |
| 2 | H13-N1-C2-C3 164°; N1-C2-C3-C4 60°; C2-C3-C4-O5 23°; C3-C4-O6-H18 -177°; C2-C3-C7-C8 110° | 0.41 |
| 3 | H13-N1-C2-C3 67°; N1-C2-C3-C4 175°; C2-C3-C4-O5 28°; C3-C4-O6-H18 -177°; C2-C3-C7-C8 111° | 1.16 |
| 4 | H13-N1-C2-C3 76°; N1-C2-C3-C4 64°; C2-C3-C4-O5 141°; C3-C4-O6-H18 5°; C2-C3-C7-C8 105°; hydrogen bond O6-H···N1 1.77 Å | 1.42 |
| 5 | H13-N1-C2-C3 -60°; N1-C2-C3-C4 179°; C2-C3-C4-O5 38°; C3-C4-O6-H18 -178°; C2-C3-C7-C8 -66° | 1.43 |

### NC[C@@H](C=O)c1ccccc1

| conformer | shape | energy above the lowest (kcal/mol) |
| --- | --- | --- |
| 1 | H12-N1-C2-C3 167°; N1-C2-C3-C4 63°; C2-C3-C4-O5 9°; C2-C3-C6-C7 111° | 0.00 |
| 2 | H12-N1-C2-C3 -176°; N1-C2-C3-C4 173°; C2-C3-C4-O5 2°; C2-C3-C6-C7 109° | 0.61 |
| 3 | H12-N1-C2-C3 -61°; N1-C2-C3-C4 63°; C2-C3-C4-O5 8°; C2-C3-C6-C7 -67° | 0.75 |
| 4 | H12-N1-C2-C3 79°; N1-C2-C3-C4 -61°; C2-C3-C4-O5 -6°; C2-C3-C6-C7 103° | 1.20 |
| 5 | H12-N1-C2-C3 57°; N1-C2-C3-C4 177°; C2-C3-C4-O5 8°; C2-C3-C6-C7 113° | 1.37 |